Enthalpies of isomers of C11H19BrN2, computed (isolated molecules, 298.15 K, machine-learned potential, ±1 kJ/mol)

isomer,relative enthalpy (kJ/mol)
C=C[C@H]1CN[C@](N)(Br)[C@@H]2CCCC[C@@H]12,0.0
C=C[C@H]1CN[C@](N)(Br)[C@H]2CCCC[C@H]12,7.2
C=C[C@H]1CN[C@](N)(Br)[C@H]2CCCC[C@@H]12,27.4
C=C[C@H]1CN[C@](N)(Br)[C@@H]2CCCC[C@H]12,33.2